## Calculated electron affinities of radicals (isolated molecules, 298.15 K, machine-learned potential, ±2 kJ/mol)

| radical | anion | electron affinity (kJ/mol) |
| --- | --- | --- |
| C=COC(C=CC1CO1)C[NH] | C=COC(C=CC1CO1)C[NH-] | 105 |
| C=COC(C=CC1CC1)c1ccc([NH])cc1 | C=COC(C=CC1CC1)c1ccc([NH-])cc1 | 186 |
| C=COC(C=CC(N)=O)c1ccc([NH])cc1 | C=COC(C=CC(N)=O)c1ccc([NH-])cc1 | 201 |
| C=CO[C](C=CC(N)=O)C(=O)O | C=CO[C-](C=CC(N)=O)C(=O)O | 239 |
| C=COC(C=CC([NH])=O)COC | C=COC(C=CC([NH-])=O)COC | 297 |
| C=COC(C=CC([NH])=O)c1ccc(N)cc1 | C=COC(C=CC([NH-])=O)c1ccc(N)cc1 | 311 |
| C=COC(C=CC([NH])=O)c1ccc(F)cc1 | C=COC(C=CC([NH-])=O)c1ccc(F)cc1 | 328 |
| C=COC(C=CC(N)=O)C([O])=O | C=COC(C=CC(N)=O)C(=O)[O-] | 397 |
| C=COC(C=CC([NH])=O)C(=O)O | C=COC(C=CC([NH-])=O)C(=O)O | 403 |